## Bond dissociation enthalpy by substituent (computed, isolated molecules, 298.15 K, ±0.5 kcal/mol)

substituent	molecule	product	bond dissociation enthalpy (kcal/mol)
H	BrN1CCOCC1	BrN1C[CH]OCC1 + [H]	95.5
nitro	O=[N+]([O-])C1CN(Br)CCO1	O=[N+]([O-])C1CN(Br)C[CH]O1 + [H]	96.2
methylsulfonyl	CS(=O)(=O)C1CN(Br)CCO1	CS(=O)(=O)C1CN(Br)C[CH]O1 + [H]	97.4
cyano	N#CC1CN(Br)CCO1	N#CC1CN(Br)C[CH]O1 + [H]	97.4
fluoro	FC1CN(Br)CCO1	FC1CN(Br)C[CH]O1 + [H]	98.6